A distorted molecule: calculated positions (Å) and forces (eV/Å, ±0.009); atoms in the order of the SMILES, hydrogens last

C=CCCC(=O)OC(=O)CC#N:

Energy above the relaxed shape: 0.302 eV

21
positions, forces
C -1.277 0.146 -3.432 0.910 0.865 1.362
C -0.837 1.224 -2.774 -0.904 0.253 -1.026
C -0.174 1.263 -1.478 1.444 -0.783 1.362
C 0.086 -0.093 -0.833 0.437 -0.475 -0.573
C 0.818 -0.091 0.471 0.106 3.042 0.325
O 1.180 0.915 1.067 -0.334 -1.226 -0.713
O 1.037 -1.313 0.948 0.244 -1.496 0.305
C 1.383 -1.498 2.286 -0.354 0.880 -0.163
O 2.225 -2.262 2.596 0.412 -0.540 -0.053
C 0.585 -0.697 3.288 -0.141 1.440 -0.161
C -0.790 -0.411 2.845 3.916 -0.911 1.477
N -1.836 -0.248 2.465 -3.632 0.644 -1.309
H -1.108 -0.818 -3.016 -0.121 -0.697 -0.018
H -1.759 0.271 -4.349 -0.641 -0.108 -1.237
H -1.009 2.210 -3.206 0.002 -0.220 -0.037
H 0.793 1.743 -1.570 0.285 0.285 -0.178
H -0.684 1.867 -0.757 -0.621 0.505 0.286
H -0.824 -0.632 -0.670 -0.786 -0.309 0.236
H 0.642 -0.749 -1.509 0.125 0.074 -0.019
H 0.594 -1.224 4.222 -0.077 -0.293 0.348
H 1.085 0.295 3.444 -0.272 -0.933 -0.213